Calculated conformers of COC(=O)c1ccc2cccc(C(C)(C)C)c2c1 (isolated molecules, atoms numbered as in the SMILES, hydrogens last, ±0.1 kcal/mol)

{"conformer": "1", "shape": "C1-O2-C3-O4 0°; O2-C3-C5-C6 1°; C11-C12-C13-C14 118°", "relative_energy_kcal_per_mol": 0.00}
{"conformer": "2", "shape": "C1-O2-C3-O4 0°; O2-C3-C5-C6 180°; C11-C12-C13-C14 0°", "relative_energy_kcal_per_mol": 0.05}